Calculated acidities of CC(C)C1CNCOC1 (gas phase, 298.15 K, ±0.5 kcal/mol):

| ion formed | atom | deprotonation enthalpy (kcal/mol) |
| --- | --- | --- |
| CC(C)C1C[N-]COC1 | N | 382.9 |